Effects of one substituent, calculated (isolated molecules, 298.15 K, ±0.5 kcal/mol):

Bond dissociation enthalpy

substituent	molecule	product	bond dissociation enthalpy (kcal/mol)
hydroxymethyl	O=C(CO)CC(=O)CF	[CH2]C(=O)CO + O=[C]CF	78.3
propargyl	C#CCC(=O)CC(=O)CF	C#CCC([CH2])=O + O=[C]CF	78.5
amino	NC(=O)CC(=O)CF	[CH2]C(N)=O + O=[C]CF	81.9
fluoromethyl	O=C(CF)CC(=O)CF	O=[C]CF + [CH2]C(=O)CF	77.7
hydroxy	O=C(O)CC(=O)CF	[CH2]C(=O)O + O=[C]CF	79.9
H	O=CCC(=O)CF	[CH2]C=O + O=[C]CF	77.0

Proton affinity

substituent	molecule	product	proton affinity (kcal/mol)
phenyl	C=CN1CCC(c2ccccc2)C1	C=C[NH+]1CCC(c2ccccc2)C1	225.5
ethynyl	C#CC1CCN(C=C)C1	C#CC1CC[NH+](C=C)C1	222.2
carboxy	C=CN1CCC(C(=O)O)C1	C=C[NH+]1CCC(C(=O)O)C1	225.7
carbamoyl	C=CN1CCC(C(N)=O)C1	C=C[NH+]1CCC(C(N)=O)C1	230.7
acetyl	C=CN1CCC(C(C)=O)C1	C=C[NH+]1CCC(C(C)=O)C1	228.7
acetamido	C=CN1CCC(NC(C)=O)C1	C=C[NH+]1CCC(NC(C)=O)C1	234.5
methoxy	C=CN1CCC(OC)C1	C=C[NH+]1CCC(OC)C1	225.9
benzyl	C=CN1CCC(Cc2ccccc2)C1	C=C[NH+]1CCC(Cc2ccccc2)C1	230.6
ethyl	C=CN1CCC(CC)C1	C=C[NH+]1CCC(CC)C1	223.6
vinyl	C=CC1CCN(C=C)C1	C=CC1CC[NH+](C=C)C1	223.9
acetoxy	C=CN1CCC(OC(C)=O)C1	C=C[NH+]1CCC(OC(C)=O)C1	227.8
chloro	C=CN1CCC(Cl)C1	C=C[NH+]1CCC(Cl)C1	219.7

substituent	molecule	product	proton affinity (kcal/mol)
carboxy	CN(CC(=O)O)C(=O)CC1CC1	CN(CC(=O)O)C(=[OH+])CC1CC1	222.1
hydroxymethyl	CN(CCO)C(=O)CC1CC1	CN(CCO)C(=[OH+])CC1CC1	227.3
amino	CN(CN)C(=O)CC1CC1	CN(CN)C(=[OH+])CC1CC1	226.5
aminomethyl	CN(CCN)C(=O)CC1CC1	CN(CCN)C(=[OH+])CC1CC1	235.3
vinyl	C=CCN(C)C(=O)CC1CC1	C=CCN(C)C(=[OH+])CC1CC1	224.9
acetoxy	CC(=O)OCN(C)C(=O)CC1CC1	CC(=O)OCN(C)C(=[OH+])CC1CC1	223.9
methoxy	COCN(C)C(=O)CC1CC1	COCN(C)C(=[OH+])CC1CC1	222.6
tert-butyl	CN(CC(C)(C)C)C(=O)CC1CC1	CN(CC(C)(C)C)C(=[OH+])CC1CC1	227.4
benzyl	CN(CCc1ccccc1)C(=O)CC1CC1	CN(CCc1ccccc1)C(=[OH+])CC1CC1	227.0
ethynyl	C#CCN(C)C(=O)CC1CC1	C#CCN(C)C(=[OH+])CC1CC1	222.6
chloro	CN(CCl)C(=O)CC1CC1	CN(CCl)C(=[OH+])CC1CC1	216.4
dimethylamino	CN(C)CN(C)C(=O)CC1CC1	CN(C)CN(C)C(=[OH+])CC1CC1	231.6